# Bond strengths (calculated, isolated molecules, 298.15 K, some bonds left out, machine-learned potential, ±0.02 eV)

## COc1ccc(C(CC(N)=O)N=O)cc1

{"bond": "C-O", "radicals_formed": "[CH3] + NC(=O)CC(N=O)c1ccc([O])cc1", "bond_dissociation_enthalpy_ev": 2.845}
{"bond": "C-O", "radicals_formed": "C[O] + NC(=O)CC(N=O)c1cc[c]cc1", "bond_dissociation_enthalpy_ev": 4.434}
{"bond": "C-C", "radicals_formed": "COc1cc[c]cc1 + NC(=O)C[CH]N=O", "bond_dissociation_enthalpy_ev": 3.184}
{"bond": "C-C", "radicals_formed": "COc1ccc([CH]N=O)cc1 + [CH2]C(N)=O", "bond_dissociation_enthalpy_ev": 2.271}
{"bond": "C-N", "radicals_formed": "COc1ccc(C(C[C]=O)N=O)cc1 + [NH2]", "bond_dissociation_enthalpy_ev": 4.326}
{"bond": "C-N", "radicals_formed": "COc1ccc([CH]CC(N)=O)cc1 + [N]=O", "bond_dissociation_enthalpy_ev": 1.198}
{"bond": "C-H", "radicals_formed": "[CH2]Oc1ccc(C(CC(N)=O)N=O)cc1 + [H]", "bond_dissociation_enthalpy_ev": 4.244}
{"bond": "C-H", "radicals_formed": "COc1[c]cc(C(CC(N)=O)N=O)cc1 + [H]", "bond_dissociation_enthalpy_ev": 4.887}
{"bond": "C-H", "radicals_formed": "COc1c[c]c(C(CC(N)=O)N=O)cc1 + [H]", "bond_dissociation_enthalpy_ev": 4.870}
{"bond": "C-H", "radicals_formed": "COc1ccc([C](CC(N)=O)N=O)cc1 + [H]", "bond_dissociation_enthalpy_ev": 2.803}
{"bond": "C-H", "radicals_formed": "COc1ccc(C([CH]C(N)=O)N=O)cc1 + [H]", "bond_dissociation_enthalpy_ev": 4.167}
{"bond": "N-H", "radicals_formed": "COc1ccc(C(CC([NH])=O)N=O)cc1 + [H]", "bond_dissociation_enthalpy_ev": 4.865}

## COc1ccc(CC(CC#N)N=O)cc1

{"bond": "C-O", "radicals_formed": "[CH3] + N#CCC(Cc1ccc([O])cc1)N=O", "bond_dissociation_enthalpy_ev": 2.791}
{"bond": "C-O", "radicals_formed": "C[O] + N#CCC(Cc1cc[c]cc1)N=O", "bond_dissociation_enthalpy_ev": 4.378}
{"bond": "C-C", "radicals_formed": "[CH2]c1ccc(OC)cc1 + N#CC[CH]N=O", "bond_dissociation_enthalpy_ev": 2.158}
{"bond": "C-C", "radicals_formed": "COc1ccc(C[CH]N=O)cc1 + [CH2]C#N", "bond_dissociation_enthalpy_ev": 2.275}
{"bond": "C-N", "radicals_formed": "COc1ccc(C[CH]CC#N)cc1 + [N]=O", "bond_dissociation_enthalpy_ev": 1.705}
{"bond": "C-H", "radicals_formed": "[CH2]Oc1ccc(CC(CC#N)N=O)cc1 + [H]", "bond_dissociation_enthalpy_ev": 4.188}
{"bond": "C-H", "radicals_formed": "COc1[c]cc(CC(CC#N)N=O)cc1 + [H]", "bond_dissociation_enthalpy_ev": 4.835}
{"bond": "C-H", "radicals_formed": "COc1c[c]c(CC(CC#N)N=O)cc1 + [H]", "bond_dissociation_enthalpy_ev": 4.846}
{"bond": "C-H", "radicals_formed": "COc1ccc([CH]C(CC#N)N=O)cc1 + [H]", "bond_dissociation_enthalpy_ev": 3.778}
{"bond": "C-H", "radicals_formed": "COc1ccc(C[C](CC#N)N=O)cc1 + [H]", "bond_dissociation_enthalpy_ev": 2.957}

## COc1ccc(CC(N=O)S(C)=O)cc1

{"bond": "C-O", "radicals_formed": "[CH3] + CS(=O)C(Cc1ccc([O])cc1)N=O", "bond_dissociation_enthalpy_ev": 2.801}
{"bond": "C-O", "radicals_formed": "C[O] + CS(=O)C(Cc1cc[c]cc1)N=O", "bond_dissociation_enthalpy_ev": 4.416}
{"bond": "C-C", "radicals_formed": "COc1cc[c]cc1 + [CH2]C(N=O)S(C)=O", "bond_dissociation_enthalpy_ev": 4.441}
{"bond": "C-C", "radicals_formed": "[CH2]c1ccc(OC)cc1 + CS(=O)[CH]N=O", "bond_dissociation_enthalpy_ev": 2.131}
{"bond": "C-N", "radicals_formed": "COc1ccc(C[CH]S(C)=O)cc1 + [N]=O", "bond_dissociation_enthalpy_ev": 1.535}
{"bond": "C-S", "radicals_formed": "COc1ccc(C[CH]N=O)cc1 + C[S]=O", "bond_dissociation_enthalpy_ev": 0.929}
{"bond": "C-S", "radicals_formed": "COc1ccc(CC(N=O)[S]=O)cc1 + [CH3]", "bond_dissociation_enthalpy_ev": 2.339}
{"bond": "C-H", "radicals_formed": "[CH2]Oc1ccc(CC(N=O)S(C)=O)cc1 + [H]", "bond_dissociation_enthalpy_ev": 4.232}
{"bond": "C-H", "radicals_formed": "COc1[c]cc(CC(N=O)S(C)=O)cc1 + [H]", "bond_dissociation_enthalpy_ev": 4.911}
{"bond": "C-H", "radicals_formed": "COc1c[c]c(CC(N=O)S(C)=O)cc1 + [H]", "bond_dissociation_enthalpy_ev": 4.909}
{"bond": "C-H", "radicals_formed": "COc1ccc([CH]C(N=O)S(C)=O)cc1 + [H]", "bond_dissociation_enthalpy_ev": 3.776}
{"bond": "C-H", "radicals_formed": "COc1ccc(C[C](N=O)S(C)=O)cc1 + [H]", "bond_dissociation_enthalpy_ev": 2.983}
{"bond": "C-H", "radicals_formed": "[CH2]S(=O)C(Cc1ccc(OC)cc1)N=O + [H]", "bond_dissociation_enthalpy_ev": 4.353}

## COc1ccc(CCN=O)cc1

{"bond": "C-O", "radicals_formed": "[CH3] + [O]c1ccc(CCN=O)cc1", "bond_dissociation_enthalpy_ev": 2.787}
{"bond": "C-O", "radicals_formed": "C[O] + O=NCCc1cc[c]cc1", "bond_dissociation_enthalpy_ev": 4.414}
{"bond": "C-C", "radicals_formed": "COc1cc[c]cc1 + [CH2]CN=O", "bond_dissociation_enthalpy_ev": 4.442}
{"bond": "C-C", "radicals_formed": "[CH2]c1ccc(OC)cc1 + [CH2]N=O", "bond_dissociation_enthalpy_ev": 2.073}
{"bond": "C-N", "radicals_formed": "[CH2]Cc1ccc(OC)cc1 + [N]=O", "bond_dissociation_enthalpy_ev": 1.763}
{"bond": "C-H", "radicals_formed": "[CH2]Oc1ccc(CCN=O)cc1 + [H]", "bond_dissociation_enthalpy_ev": 4.232}
{"bond": "C-H", "radicals_formed": "COc1[c]cc(CCN=O)cc1 + [H]", "bond_dissociation_enthalpy_ev": 4.879}
{"bond": "C-H", "radicals_formed": "COc1c[c]c(CCN=O)cc1 + [H]", "bond_dissociation_enthalpy_ev": 4.872}
{"bond": "C-H", "radicals_formed": "COc1ccc([CH]CN=O)cc1 + [H]", "bond_dissociation_enthalpy_ev": 3.753}
{"bond": "C-H", "radicals_formed": "COc1ccc(C[CH]N=O)cc1 + [H]", "bond_dissociation_enthalpy_ev": 3.000}

## CP(C)C(CC(F)F)N=O

{"bond": "C-P", "radicals_formed": "[CH3] + C[P]C(CC(F)F)N=O", "bond_dissociation_enthalpy_ev": 3.252}
{"bond": "C-P", "radicals_formed": "C[P]C + O=N[CH]CC(F)F", "bond_dissociation_enthalpy_ev": 1.883}
{"bond": "C-C", "radicals_formed": "CP(C)[CH]N=O + [CH2]C(F)F", "bond_dissociation_enthalpy_ev": 2.588}
{"bond": "C-C", "radicals_formed": "[CH2]C(N=O)P(C)C + F[CH]F", "bond_dissociation_enthalpy_ev": 4.059}
{"bond": "C-F", "radicals_formed": "CP(C)C(C[CH]F)N=O + [F]", "bond_dissociation_enthalpy_ev": 5.245}
{"bond": "C-N", "radicals_formed": "CP(C)[CH]CC(F)F + [N]=O", "bond_dissociation_enthalpy_ev": 1.547}
{"bond": "C-H", "radicals_formed": "[CH2]P(C)C(CC(F)F)N=O + [H]", "bond_dissociation_enthalpy_ev": 4.231}
{"bond": "C-H", "radicals_formed": "CP(C)[C](CC(F)F)N=O + [H]", "bond_dissociation_enthalpy_ev": 3.042}
{"bond": "C-H", "radicals_formed": "CP(C)C([CH]C(F)F)N=O + [H]", "bond_dissociation_enthalpy_ev": 4.339}
{"bond": "C-H", "radicals_formed": "CP(C)C(C[C](F)F)N=O + [H]", "bond_dissociation_enthalpy_ev": 4.412}

## CP(C)C(CF)N=O

{"bond": "C-P", "radicals_formed": "[CH3] + C[P]C(CF)N=O", "bond_dissociation_enthalpy_ev": 3.232}
{"bond": "C-P", "radicals_formed": "C[P]C + O=N[CH]CF", "bond_dissociation_enthalpy_ev": 1.935}
{"bond": "C-C", "radicals_formed": "CP(C)[CH]N=O + [CH2]F", "bond_dissociation_enthalpy_ev": 2.563}
{"bond": "C-F", "radicals_formed": "[CH2]C(N=O)P(C)C + [F]", "bond_dissociation_enthalpy_ev": 4.777}
{"bond": "C-N", "radicals_formed": "CP(C)[CH]CF + [N]=O", "bond_dissociation_enthalpy_ev": 1.553}
{"bond": "C-H", "radicals_formed": "[CH2]P(C)C(CF)N=O + [H]", "bond_dissociation_enthalpy_ev": 4.239}
{"bond": "C-H", "radicals_formed": "CP(C)[C](CF)N=O + [H]", "bond_dissociation_enthalpy_ev": 3.035}
{"bond": "C-H", "radicals_formed": "CP(C)C([CH]F)N=O + [H]", "bond_dissociation_enthalpy_ev": 4.314}

## CP(C)CC(N=O)C(F)F

{"bond": "C-P", "radicals_formed": "[CH3] + C[P]CC(N=O)C(F)F", "bond_dissociation_enthalpy_ev": 3.230}
{"bond": "C-C", "radicals_formed": "[CH2]P(C)C + O=N[CH]C(F)F", "bond_dissociation_enthalpy_ev": 2.390}
{"bond": "C-N", "radicals_formed": "CP(C)C[CH]C(F)F + [N]=O", "bond_dissociation_enthalpy_ev": 1.543}
{"bond": "C-C", "radicals_formed": "CP(C)C[CH]N=O + F[CH]F", "bond_dissociation_enthalpy_ev": 2.573}
{"bond": "C-H", "radicals_formed": "[CH2]P(C)CC(N=O)C(F)F + [H]", "bond_dissociation_enthalpy_ev": 4.253}
{"bond": "C-H", "radicals_formed": "CP(C)[CH]C(N=O)C(F)F + [H]", "bond_dissociation_enthalpy_ev": 3.977}
{"bond": "C-H", "radicals_formed": "CP(C)C[C](N=O)C(F)F + [H]", "bond_dissociation_enthalpy_ev": 2.952}
{"bond": "C-H", "radicals_formed": "CP(C)CC(N=O)[C](F)F + [H]", "bond_dissociation_enthalpy_ev": 4.323}

## CP(C)CCN=O

{"bond": "C-P", "radicals_formed": "[CH3] + C[P]CCN=O", "bond_dissociation_enthalpy_ev": 3.227}
{"bond": "C-P", "radicals_formed": "C[P]C + [CH2]CN=O", "bond_dissociation_enthalpy_ev": 3.114}
{"bond": "C-C", "radicals_formed": "[CH2]P(C)C + [CH2]N=O", "bond_dissociation_enthalpy_ev": 2.390}
{"bond": "C-N", "radicals_formed": "[CH2]CP(C)C + [N]=O", "bond_dissociation_enthalpy_ev": 1.684}
{"bond": "C-H", "radicals_formed": "[CH2]P(C)CCN=O + [H]", "bond_dissociation_enthalpy_ev": 4.234}
{"bond": "C-H", "radicals_formed": "CP(C)[CH]CN=O + [H]", "bond_dissociation_enthalpy_ev": 4.071}
{"bond": "C-H", "radicals_formed": "CP(C)C[CH]N=O + [H]", "bond_dissociation_enthalpy_ev": 2.934}